# Conformers of O=C(Nc1ccccn1)c1ccnc2cnccc12, calculated (isolated molecules, atoms numbered as in the SMILES, hydrogens last, ±0.1 kcal/mol)

conformer	shape	relative energy (kcal/mol)
1	O1-C2-N3-C4 -1°; C2-N3-C4-C5 -3°; O1-C2-C10-C11 137°	0.00
2	O1-C2-N3-C4 1°; C2-N3-C4-C5 3°; O1-C2-C10-C11 42°	0.62
3	O1-C2-N3-C4 -175°; C2-N3-C4-C5 35°; O1-C2-C10-C11 55°	4.18